Calculated enthalpies of isomers of C10H21NO4S2Si (gas phase, 298.15 K, machine-learned potential, ±1.2 kJ/mol)

isomer	enthalpy above the lowest of these (kJ/mol)
C[Si](C)(C)C(=O)[C@@]1(O)[C@H](CCS(N)(=O)=O)C[C@H]1S	13.8
C[Si](C)(C)C(=O)[C@@]1(O)[C@H](CCS(N)(=O)=O)C[C@@H]1S	0.0
C[Si](C)(C)C(=O)[C@@]1(O)[C@@H](CCS(N)(=O)=O)C[C@@H]1S	15.2
C[Si](C)(C)C(=O)[C@@]1(O)[C@@H](CCS(N)(=O)=O)C[C@H]1S	11.6